Tree of single atoms of Br and K, K6Br6, calculated:

Start (Å):
Br (0.01, 0.04, -0.07); K (0.08, 3.14, -0.06); Br (-0.07, 6.45, -0.01); K (-0.14, 9.51, 0.00); Br (-0.02, 12.69, 0.05); K (-0.00, 15.79, 0.00); Br (-6.82, 6.80, 0.14); K (-3.35, 5.59, -0.09); Br (3.33, 5.66, 0.11); K (6.81, 6.87, 0.05); Br (-4.58, 12.39, 0.01); K (4.54, 12.37, 0.03)

Relaxed: K6Br6
Energy released: 10.1 eV, ±2%

Relaxed positions (Å):
Br (4.34, 2.20, -0.34); K (1.84, 3.95, -0.44); Br (-0.87, 5.49, -0.18); K (-3.47, 11.55, 0.36); Br (-0.29, 11.00, 0.35); K (-0.09, 13.95, -0.35); Br (-5.04, 8.92, 0.48); K (-3.82, 6.27, -0.04); Br (3.51, 6.61, 0.13); K (5.87, 4.69, 0.22); Br (-2.99, 14.53, -0.34); K (0.80, 8.12, 0.31)